# Reaction energies (calculated, gas phase, 298.15 K, ±0.019 to 0.04 eV)

{"reaction": "O=Cc1nncs1 + NO -> ON=Cc1nncs1 + O", "reaction_enthalpy_ev": -0.645, "gibbs_energy_of_reaction_ev": -0.584, "log10_k": 9.9}
{"reaction": "N#CCCN + O -> NCCC(N)=O", "reaction_enthalpy_ev": -0.805, "gibbs_energy_of_reaction_ev": -0.303, "log10_k": 5.1}
{"reaction": "CC(=O)OCNC(=O)CC=[N+]=[N-] + ClCl -> [N-]=[N+]=CCC(=O)NCOC(=O)CCl + Cl", "reaction_enthalpy_ev": -0.966, "gibbs_energy_of_reaction_ev": -0.911, "log10_k": 15.4}
{"reaction": "CC(=O)Nc1csc(Cl)n1 + ClCl -> CC(=O)Nc1nc(Cl)sc1Cl + Cl", "reaction_enthalpy_ev": -0.837, "gibbs_energy_of_reaction_ev": -0.804, "log10_k": 13.6}
{"reaction": "C1CC(C2CCO2)C1 + ClCl -> ClC1(C2CCC2)CCO1 + Cl", "reaction_enthalpy_ev": -1.572, "gibbs_energy_of_reaction_ev": -1.536, "log10_k": 26.0}
{"reaction": "CCC1CCC(C(=O)O)C1 + C -> CCC1CCC(C)C1 + O=CO", "reaction_enthalpy_ev": 0.427, "gibbs_energy_of_reaction_ev": 0.333, "log10_k": -5.6}
{"reaction": "C=CCC=CCOC(C=C)C(N)=O + C=CC=C -> C=CCC=CCOC(C(N)=O)C1CC=CCC1", "reaction_enthalpy_ev": -1.745, "gibbs_energy_of_reaction_ev": -1.117, "log10_k": 18.9}
{"reaction": "C=C(C=CB(O)O)c1ccco1 + O -> C=C(c1ccco1)C(O)CB(O)O", "reaction_enthalpy_ev": -0.439, "gibbs_energy_of_reaction_ev": 0.072, "log10_k": -1.2}
{"reaction": "CN(C)C1=CC(c2ccc([N+](=O)[O-])cc2)C1 + Cl -> CN(C)C1CC(c2ccc([N+](=O)[O-])cc2)C1Cl", "reaction_enthalpy_ev": -0.586, "gibbs_energy_of_reaction_ev": -0.085, "log10_k": 1.4}
{"reaction": "OC1Cc2ccccc21 + ClCl -> OC1Cc2c(Cl)cccc21 + Cl", "reaction_enthalpy_ev": -1.293, "gibbs_energy_of_reaction_ev": -1.275, "log10_k": 21.6}
{"reaction": "CC(=O)OC(N)C(=O)NCc1ccccc1 + C -> CC(=O)NCc1ccccc1 + CC(=O)OCN", "reaction_enthalpy_ev": 0.212, "gibbs_energy_of_reaction_ev": 0.011, "log10_k": -0.2}